## Enthalpies of isomers, computed (gas phase, 298.15 K)

### C6H8O2 (±0.008 eV)

| isomer | ΔH relative to the lowest isomer listed (eV) |
| --- | --- |
| C=C([C@H]1CO1)[C@@H]1CO1 | 0.000 |
| C=C([C@H]1CO1)[C@H]1CO1 | 0.036 |

### C9H14O (±0.02 eV)

| isomer | ΔH relative to the lowest isomer listed (eV) |
| --- | --- |
| C=C(C)C[C@H](C=O)C(=C)C | 0.000 |
| C=CC/C=C/C=C/COC | 1.029 |
| C=C(/C=C/COC)C1CC1 | 1.263 |
| COC=C=CCC1CCC1 | 1.788 |

### C7H12O4S (±0.01 eV)

| isomer | ΔH relative to the lowest isomer listed (eV) |
| --- | --- |
| CCO[C@]1(C(=O)O)C[C@@H](O)CS1 | 0.000 |
| CCO[C@]1(C(=O)O)C[C@H](O)CS1 | 0.053 |

### C13H18O (±0.01 eV)

| isomer | ΔH relative to the lowest isomer listed (eV) |
| --- | --- |
| CC(C)(C)/C=C/OCc1ccccc1 | 0.000 |
| CC(C)(C)/C=C\OCc1ccccc1 | 0.064 |

### C14H25N3O3S3Si (±0.015 eV)

| isomer | ΔH relative to the lowest isomer listed (eV) |
| --- | --- |
| C[Si](C)(C)CCOc1cc([C@H](S[C@H]2CNCS2)S(N)(=O)=O)ccn1 | 0.000 |
| C[Si](C)(C)CCOc1cc([C@H](S[C@@H]2CNCS2)S(N)(=O)=O)ccn1 | 0.040 |

### C10H11N (±0.009 eV)

| isomer | ΔH relative to the lowest isomer listed (eV) |
| --- | --- |
| c1cnc2c(c1)[C@H]1CCC[C@@H]21 | 0.000 |
| c1cnc2c(c1)[C@H]1CCC[C@H]21 | 1.386 |

### C13H15NO (±0.03 eV)

| isomer | ΔH relative to the lowest isomer listed (eV) |
| --- | --- |
| CC(C)(C)c1cc2cccc(C=O)c2[nH]1 | 0.000 |
| CC(C)(C)c1ccc2ccc(O)cc2n1 | 0.033 |
| N#C[C@]1(CCO)CCc2ccccc2C1 | 0.574 |
| NC(=O)C/C=C/c1cccc(C2CC2)c1 | 1.240 |
| O=C1[C@H](c2ccncc2)CC[C@H]1C1CC1 | 1.581 |
| CC(=O)NCC#CCCc1ccccc1 | 1.709 |
| CN(C)[C@H](c1ccccc1)c1ccco1 | 1.755 |
| CC(=O)C/C(=C\c1ccncc1)C1CC1 | 2.031 |
| C(=C/[C@H]1C[C@H]2OCC[C@@H]12)/c1ccccn1 | 2.238 |
| C=CC[C@H](C=C)O/C=C\c1ccncc1 | 2.794 |
| C=C(CO/C=C\C1CC1)c1ccncc1 | 3.128 |
| C#CC/C=C/N(C)COc1ccccc1 | 3.559 |

### C14H28N2 (±0.03 eV)

| isomer | ΔH relative to the lowest isomer listed (eV) |
| --- | --- |
| CC(C)(C)[C@H]1NCNC[C@@H]2CCCCC[C@@H]21 | 0.000 |
| C1CNCC[C@H](CCC[C@H]2CCCNC2)C1 | 0.083 |
| CC(C)(C)[C@]1(NN)CCCC[C@@H]2CCC[C@H]21 | 0.729 |
| C[C@H](C1CCCCCC1)C1CCNNCC1 | 0.962 |
| CC(C)[C@H]1CC[C@@H]2CC[C@@H]2[C@H]1N(N)C(C)C | 1.286 |